Bonds broken and formed (calculated, isolated molecules, 298.15 K, bond dissociation enthalpies in kcal/mol, machine-learned potential, ±0.5 kcal/mol)

CSc1ccc(F)o1 + hydrogen chloride, Cl → CSc1oc(F)cc1Cl + hydrogen, [H][H]: ΔH 21.0 kcal/mol
  broken: C-H in CSc1ccc(F)o1 120.2, Cl-H in hydrogen chloride, Cl 103.0
  formed: C-Cl in CSc1oc(F)cc1Cl 98.1, H-H in hydrogen, [H][H] 104.1